Conformers (computed, gas phase, atoms numbered as in the SMILES, hydrogens last, ±0.004 eV)

**O[C@@H](C1CCCC1)[C@@H]1C[C@@H](C(F)F)[C@@H]2CNC[C@H]12**

| conformer | shape | energy above the lowest (eV) |
| --- | --- | --- |
| 1 | H19-O1-C2-C3 57°; O1-C2-C3-C4 61°; O1-C2-C8-C9 178°; C9-C10-C11-F12 -179° | 0.000 |
| 2 | H19-O1-C2-C3 177°; O1-C2-C3-C4 63°; O1-C2-C8-C9 180°; C9-C10-C11-F12 180° | 0.028 |
| 3 | H19-O1-C2-C3 57°; O1-C2-C3-C4 -61°; O1-C2-C8-C9 54°; C9-C10-C11-F12 -180° | 0.050 |
| 4 | H19-O1-C2-C3 58°; O1-C2-C3-C4 -176°; O1-C2-C8-C9 49°; C9-C10-C11-F12 -63° | 0.063 |

**O[C@@H](C1CCCC1)[C@@H]1C[C@@H](C(F)F)[C@H]2CNC[C@@H]12**

| conformer | shape | energy above the lowest (eV) |
| --- | --- | --- |
| 1 | H19-O1-C2-C3 -62°; O1-C2-C3-C4 66°; O1-C2-C8-C9 176°; C9-C10-C11-F12 -52° | 0.000 |
| 2 | H19-O1-C2-C3 57°; O1-C2-C3-C4 -59°; O1-C2-C8-C9 61°; C9-C10-C11-F12 -64° | 0.032 |
| 3 | H19-O1-C2-C3 157°; O1-C2-C3-C4 45°; O1-C2-C8-C9 61°; C9-C10-C11-F12 -54° | 0.051 |
| 4 | H19-O1-C2-C3 172°; O1-C2-C3-C4 -59°; O1-C2-C8-C9 161°; C9-C10-C11-F12 -52° | 0.059 |
| 5 | H19-O1-C2-C3 58°; O1-C2-C3-C4 -174°; O1-C2-C8-C9 62°; C9-C10-C11-F12 179° | 0.080 |